**Calculated conformers (gas phase, atoms numbered as in the SMILES, hydrogens last, from a machine-learned potential, ±0.4 kJ/mol)**

**CN[C@]1(SC)[C@H](S)C[C@@H]1NC(=O)C[P@](C)COC(F)(F)F**

conformer,shape,ΔE (kJ/mol)
1,C1-N2-C3-S4 -37°; N2-C3-S4-C5 -62°; C3-C6-S7-H30 93°; C8-C9-N10-C11 115°; C9-N10-C11-O12 2°,0.00
2,C1-N2-C3-S4 -37°; N2-C3-S4-C5 -62°; C3-C6-S7-H30 93°; C8-C9-N10-C11 134°; C9-N10-C11-O12 -7°,1.09
3,C1-N2-C3-S4 -42°; N2-C3-S4-C5 -61°; C3-C6-S7-H30 -62°; C8-C9-N10-C11 88°; C9-N10-C11-O12 -4°; hydrogen bond N10-H···N2 2.16 Å,4.16
4,C1-N2-C3-S4 44°; N2-C3-S4-C5 63°; C3-C6-S7-H30 83°; C8-C9-N10-C11 74°; C9-N10-C11-O12 5°,7.09
5,C1-N2-C3-S4 -46°; N2-C3-S4-C5 -60°; C3-C6-S7-H30 83°; C8-C9-N10-C11 74°; C9-N10-C11-O12 4°,8.06

**O=[N+]([O-])c1ncc2cscc2c1S**

conformer,shape,ΔE (kJ/mol)
1,O1-N2-C4-N5 -37°; C11-C12-S13-H17 -168°,0.00
2,O1-N2-C4-N5 -23°; C11-C12-S13-H17 19°,1.66

**C[Si](C)(C)[C@H]1O[C@@H]1CC(=O)O**

conformer,shape,ΔE (kJ/mol)
1,C1-Si2-C5-O6 73°; O6-C7-C8-C9 -159°; C7-C8-C9-O10 -1°; C8-C9-O11-H25 180°,0.00
2,C1-Si2-C5-O6 -170°; O6-C7-C8-C9 85°; C7-C8-C9-O10 25°; C8-C9-O11-H25 -178°,2.32
3,C1-Si2-C5-O6 -171°; O6-C7-C8-C9 -43°; C7-C8-C9-O10 -140°; C8-C9-O11-H25 -10°; hydrogen bond O11-H···O6 1.80 Å,3.38
4,C1-Si2-C5-O6 -50°; O6-C7-C8-C9 -162°; C7-C8-C9-O10 -127°; C8-C9-O11-H25 179°,4.67

**C=CCC(=O)C=C**

conformer,shape,ΔE (kJ/mol)
1,C1-C2-C3-C4 -127°; C2-C3-C4-O5 -6°; C3-C4-C6-C7 1°,0.00
2,C1-C2-C3-C4 -123°; C2-C3-C4-O5 -89°; C3-C4-C6-C7 -1°,0.85
3,C1-C2-C3-C4 -115°; C2-C3-C4-O5 -107°; C3-C4-C6-C7 179°,0.98
4,C1-C2-C3-C4 129°; C2-C3-C4-O5 4°; C3-C4-C6-C7 180°,1.02
5,C1-C2-C3-C4 -113°; C2-C3-C4-O5 104°; C3-C4-C6-C7 -7°,1.97

**COC(=O)c1nc(C(=O)O)nnc1C(F)(F)F**

conformer,shape,ΔE (kJ/mol)
1,C1-O2-C3-O4 -1°; O2-C3-C5-N6 -60°; N6-C7-C8-O9 1°; C7-C8-O10-H21 0°; N12-C13-C14-F15 25°; hydrogen bond O10-H···N11 2.02 Å,0.00
2,C1-O2-C3-O4 2°; O2-C3-C5-N6 -118°; N6-C7-C8-O9 1°; C7-C8-O10-H21 0°; N12-C13-C14-F15 -27°; hydrogen bond O10-H···N11 2.01 Å,1.43
3,C1-O2-C3-O4 3°; O2-C3-C5-N6 -126°; N6-C7-C8-O9 178°; C7-C8-O10-H21 0°; N12-C13-C14-F15 -146°; hydrogen bond O10-H···N6 2.03 Å,6.17
4,C1-O2-C3-O4 1°; O2-C3-C5-N6 60°; N6-C7-C8-O9 11°; C7-C8-O10-H21 -180°; N12-C13-C14-F15 96°,7.21
5,C1-O2-C3-O4 -2°; O2-C3-C5-N6 118°; N6-C7-C8-O9 -8°; C7-C8-O10-H21 180°; N12-C13-C14-F15 -93°,7.97

**CC(C)(C)[C@H]1CC(=O)N(C#N)C1**

conformer,shape,ΔE (kJ/mol)
1,C1-C2-C5-C6 179°,0.00
2,C1-C2-C5-C6 179°,2.18